# Calculated isomers of C5H7N3 (isolated molecules, 298.15 K, ±1.5 kJ/mol)

isomer: relative enthalpy (kJ/mol)
N#CC[C@H]1CCN=N1: 101
CNc1cnccn1: 0